Bond lengths and angles (calculated, isolated molecules, atoms numbered as in the SMILES, hydrogens last)

CC(C)(C)[C@]12CCCCC[C@H]1[C@@]1(NN)CCO[C@@]1(C)O2

bond	length (Å)
C1-C2	1.532
C2-C3	1.534
C2-C4	1.533
C2-C5	1.570
C5-C6	1.542
C6-C7	1.527
C7-C8	1.524
C8-C9	1.524
C9-C10	1.531
C10-C11	1.529
C11-C12	1.556
C12-N13	1.461
N13-N14	1.432
C12-C15	1.535
C15-C16	1.531
C16-O17	1.423
O17-C18	1.432
C18-C19	1.512
C18-O20	1.379
C11-C5	1.563
C18-C12	1.538
O20-C5	1.453

angle	value (degrees)
C1-C2-C3	107.3
C1-C2-C4	108.7
C1-C2-C5	110.1
C3-C2-C4	106.3
C3-C2-C5	110.1
C4-C2-C5	114.0
C2-C5-C6	114.4
C2-C5-C11	113.4
C2-C5-O20	104.2
C6-C5-C11	114.5
C6-C5-O20	103.8
C11-C5-O20	104.9
C5-C6-C7	120.9
C6-C7-C8	115.2

CC(C)(C)[C@]12CCCCO[C@H]1[C@H]1[C@H](CCN[C@H]1OC(F)(F)F)C2

bond	length (Å)
C1-C2	1.533
C2-C3	1.534
C2-C4	1.537
C2-C5	1.568
C5-C6	1.547
C6-C7	1.531
C7-C8	1.539
C8-C9	1.516
C9-O10	1.418
O10-C11	1.418
C11-C12	1.542
C12-C13	1.545
C13-C14	1.527
C14-C15	1.523
C15-N16	1.470
N16-C17	1.407
C17-O18	1.505
O18-C19	1.325
C19-F20	1.342
C19-F21	1.326
C19-F22	1.348
C13-C23	1.530
C11-C5	1.553
C17-C12	1.515
C23-C5	1.549

angle	value (degrees)
C1-C2-C3	108.8
C1-C2-C4	106.7
C1-C2-C5	110.7
C3-C2-C4	106.3
C3-C2-C5	112.3
C4-C2-C5	111.8
C2-C5-C6	113.8
C2-C5-C11	112.6
C2-C5-C23	111.8
C6-C5-C11	111.9
C6-C5-C23	105.7
C11-C5-C23	100.1
C5-C6-C7	122.1
C6-C7-C8	116.6

CC(C)(C)[C@]12CCCCO[C@H]1[C@@H]1[C@@H](CCN[C@H]1OC(F)(F)F)C2

bond	length (Å)
C1-C2	1.537
C2-C3	1.534
C2-C4	1.535
C2-C5	1.578
C5-C6	1.550
C6-C7	1.535
C7-C8	1.521
C8-C9	1.511
C9-O10	1.419
O10-C11	1.423
C11-C12	1.531
C12-C13	1.531
C13-C14	1.526
C14-C15	1.523
C15-N16	1.462
N16-C17	1.435
C17-O18	1.452
O18-C19	1.340
C19-F20	1.336
C19-F21	1.333
C19-F22	1.331
C13-C23	1.531
C11-C5	1.568
C17-C12	1.525
C23-C5	1.566

angle	value (degrees)
C1-C2-C3	107.5
C1-C2-C4	106.1
C1-C2-C5	111.3
C3-C2-C4	106.7
C3-C2-C5	111.0
C4-C2-C5	113.9
C2-C5-C6	113.4
C2-C5-C11	111.0
C2-C5-C23	109.5
C6-C5-C11	112.3
C6-C5-C23	106.2
C11-C5-C23	103.8
C5-C6-C7	122.4
C6-C7-C8	114.3

CC(C)(C)[C@]12CCN[C@H]1CN[C@@H](OC(F)(F)F)C2

bond	length (Å)
C1-C2	1.533
C2-C3	1.534
C2-C4	1.532
C2-C5	1.567
C5-C6	1.554
C6-C7	1.532
C7-N8	1.463
N8-C9	1.462
C9-C10	1.515
C10-N11	1.454
N11-C12	1.416
C12-O13	1.483
O13-C14	1.329
C14-F15	1.343
C14-F16	1.345
C14-F17	1.324
C12-C18	1.520
C9-C5	1.568
C18-C5	1.542

angle	value (degrees)
C1-C2-C3	107.0
C1-C2-C4	107.8
C1-C2-C5	111.3
C3-C2-C4	107.9
C3-C2-C5	112.0
C4-C2-C5	110.6
C2-C5-C6	111.9
C2-C5-C9	111.8
C2-C5-C18	109.9
C6-C5-C9	102.9
C6-C5-C18	110.6
C9-C5-C18	109.6
C5-C6-C7	104.8
C6-C7-N8	105.9

CC(C)(C)[C@]12CCN[C@@H]1CN[C@H](OC(F)(F)F)C2

bond	length (Å)
C1-C2	1.539
C2-C3	1.534
C2-C4	1.533
C2-C5	1.578
C5-C6	1.552
C6-C7	1.549
C7-N8	1.477
N8-C9	1.448
C9-C10	1.509
C10-N11	1.471
N11-C12	1.445
C12-O13	1.446
O13-C14	1.333
C14-F15	1.320
C14-F16	1.345
C14-F17	1.340
C12-C18	1.533
C9-C5	1.540
C18-C5	1.548

angle	value (degrees)
C1-C2-C3	106.1
C1-C2-C4	106.8
C1-C2-C5	108.9
C3-C2-C4	107.1
C3-C2-C5	114.3
C4-C2-C5	113.2
C2-C5-C6	110.2
C2-C5-C9	119.7
C2-C5-C18	110.5
C6-C5-C9	96.7
C6-C5-C18	114.7
C9-C5-C18	104.5
C5-C6-C7	106.0
C6-C7-N8	105.3